Geometry, computed (isolated molecules, Å, at the energy minimum)

15
C6H8O
H -1.3381 -1.1882 -0.4511
H 0.3142 1.2049 0.4428
C -2.3326 0.4835 2.0911
C 0.7095 0.3866 -1.5927
C -0.9232 -1.1949 0.5610
H 2.5211 1.4041 -0.7549
C -1.7005 -0.2782 1.4042
H 0.3519 1.2752 -2.0895
H -0.9940 -2.2050 0.9575
H -2.8909 1.1485 2.7016
H 2.6186 -0.4198 -0.7998
H 0.5128 -0.5453 -2.1012
O 0.4547 -0.8802 0.5267
C 0.6987 0.3466 -0.0942
C 1.9977 0.4623 -0.8016
SMILES: C#CCOC1CC1

29
C9H16O3S
H -0.2279 -1.5418 -4.3555
H 1.2858 0.1041 -0.4669
O 1.0076 2.4133 0.6935
O 1.0551 -2.1654 -1.8814
H 0.1854 -1.7923 0.7460
H 2.1030 2.5695 2.4095
C 0.3089 0.5427 -0.6781
C -0.7142 -0.5819 -0.7733
H -1.7047 -0.1994 -1.0391
H -0.8089 1.5666 2.4188
H -1.3925 -0.3877 -3.6570
H 2.7985 1.4940 1.1904
C -0.0657 1.5246 0.4321
S -0.3079 -1.7511 -2.0625
C -0.3996 -0.8185 -3.5616
C -1.2053 -0.4054 1.6705
H 1.5065 -0.3254 1.9032
C -0.3248 0.8353 1.7683
H -1.5060 -2.1675 0.4586
C 1.8694 1.8071 1.6684
H -0.9152 2.1325 0.1154
C -0.7924 -1.3499 0.5455
H -2.2378 -0.0903 1.4977
H 0.3739 -0.0573 -3.5742
H -1.2000 -0.9409 2.6213
H 0.3983 1.0983 -1.6118
C 1.1054 0.6189 2.2703
H 1.1584 0.6023 3.3564
O -1.3531 -2.7344 -2.1044
SMILES: CS(=O)(=O)[C@H]1CC[C@H]2CCO[C@H]2C1

29
C9H16O3S
C 0.5390 -0.3353 -0.9104
C 0.5032 -0.7942 -3.1456
H 1.9827 -0.5680 0.6800
H -1.6995 1.1329 -0.3821
C -1.8315 0.0548 -0.2756
C 1.9793 1.4115 2.6230
H 0.1517 -0.7886 2.4713
S 0.3261 1.4410 1.9933
H -1.6903 -0.9314 -3.2591
H 0.6660 0.7519 -0.9708
H 2.6823 1.2037 1.8230
C -0.0092 -0.2608 1.5286
C -0.9025 -0.6755 -1.2235
O 1.2736 -0.9676 -1.9442
H -2.8777 -0.1733 -0.4828
O 0.3177 2.2849 0.8303
C 0.9449 -0.8183 0.4599
H -1.7525 -1.4446 1.2575
H -1.0826 0.6838 -2.8834
H -2.0944 0.1566 1.8867
H 0.5193 -1.7423 -3.6800
H -1.0148 -1.7562 -1.0738
H 0.8682 -1.9080 0.4789
H 2.1429 2.4131 3.0145
O -0.5428 1.7501 3.0939
C -1.4985 -0.3868 1.1543
H 0.9718 -0.0325 -3.7703
H 2.0506 0.6812 3.4242
C -0.9229 -0.3822 -2.7177
SMILES: CS(=O)(=O)[C@H]1CC[C@H]2CCO[C@@H]2C1

29
C9H16O3S
H 3.6023 -0.3229 -1.4908
H -1.2653 -1.5114 0.5186
C 2.3832 -2.1342 -1.2505
H -4.1248 0.2407 2.4167
H 1.8413 2.1600 -0.8778
C -1.0528 0.6486 0.3218
C 0.4981 -1.0001 -0.5973
O -2.7384 2.3828 1.3025
C 1.6163 0.0198 -0.6094
H 0.5399 1.8059 1.1745
S -2.1406 1.1271 1.6582
O -1.4210 1.0036 2.8943
C 0.0302 1.7325 0.2111
O 1.1523 -2.2499 -0.5126
H 0.0390 -0.8116 1.4879
H 2.0712 0.0064 0.3875
C -3.4236 -0.0895 1.6537
H -3.0163 -1.0609 1.9141
H -3.9073 -0.1006 0.6808
C 2.5680 -0.6437 -1.5943
H -0.0443 -0.9317 -1.5553
C 1.0576 1.4021 -0.8769
C -0.4778 -0.7575 0.5286
H 3.1821 -2.5082 -0.6118
H 0.5848 1.4246 -1.8635
H 2.2466 -0.4393 -2.6168
H 2.3283 -2.7580 -2.1429
H -0.4450 2.6933 0.0210
H -1.6838 0.6722 -0.5715
SMILES: CS(=O)(=O)[C@H]1CC[C@@H]2CCO[C@H]2C1